**Calculated geometry and vibrations of CO[P@@](C)(=O)OCC=O, C4H9O4P (isolated molecules, Å, at the energy minimum)**

18
CO[P@@](C)(=O)OCC=O C4H9O4P
C -0.4998 -0.9842 1.5508
O 0.3686 -0.1189 0.8517
H 0.0748 -1.4497 2.3527
H 2.1601 -1.5533 -0.8326
P -0.0235 0.3455 -0.6330
H -0.8854 -1.7714 0.8978
H -2.3306 -0.9279 2.7697
C -0.2914 2.0965 -0.5542
H -1.1686 2.2811 0.0591
H 0.5738 2.5847 -0.1129
O 1.3662 0.2841 -1.3814
O -1.0940 -0.4812 -1.1915
H 1.1529 -1.5629 -2.3042
H -0.4519 2.4709 -1.5623
C 1.8886 -1.0027 -1.7320
O -1.9310 0.8896 1.9979
H 2.7736 -0.8230 -2.3317
C -1.6824 -0.2771 2.1560

Vibrational wavenumbers, cm⁻¹: 37, 77, 100, 116, 153, 173, 190, 218, 261, 286, 314, 402, 478, 506, 683, 752, 769, 818, 838, 894, 918, 944, 1099, 1107, 1169, 1191, 1216, 1289, 1302, 1349, 1402, 1408, 1459, 1462, 1470, 1482, 1510, 1518, 1802, 2936, 3043, 3051, 3067, 3097, 3134, 3161, 3169, 3176
Zero-point energy: 87.2 kcal/mol
Entropy at 298.15 K (vibrations below 60 cm^-1 counted as 60): 432.6 J/(mol K)
Rotational constants (GHz): 2.548, 1.028, 0.889